Computed forces (±0.2 kcal/mol/Å), one bond to hydrogen stretched or pressed. Atoms in the order of the SMILES, hydrogens last

| molecule | bond | relaxed length (Å) | length (Å) | force on H, away from its neighbour (kcal/mol/Å) | energy above the relaxed shape (kcal/mol) |
| --- | --- | --- | --- | --- | --- |
| C=C[C@H](N/C=C\N(C)C)NC(C)=O | C9–H24 | 1.101 | 1.011 | 81.0 | 3.3 |
| C#CC[C@H](CN)CC(=O)O | C3–H13 | 1.092 | 1.005 | 84.8 | 3.4 |
| CC(C)(C)[C@H]1C=CCC[C@H]1C(F)(F)F | C9–H30 | 1.087 | 0.999 | 86.9 | 3.5 |
| C#CC[C@H](C=C)S/C=C\N(C)C | C4–H16 | 1.092 | 1.310 | -88.1 | 11.8 |
| COC(=O)[C@H]1C[C@@H]1/C=C/c1ccncc1 | C1–H16 | 1.086 | 1.305 | -92.4 | 12.4 |
| CS[C@H](O)Cc1ccc(C)cc1 | C10–H23 | 1.091 | 1.200 | -60.5 | 3.7 |